**Computed conformers (gas phase, atoms numbered as in the SMILES, hydrogens last, ±0.4 kJ/mol)**

**Nc1nnn(C[C@H](O)C(=O)O)c1C(=O)O**

conformer: shape | relative energy (kJ/mol)
- 1: H16-N1-C2-N3 162°; N4-N5-C6-C7 -58°; N5-C6-C7-O8 66°; C6-C7-O8-H21 -35°; C6-C7-C9-O10 -42°; hydrogen bond N1-H···O14 2.26 Å; hydrogen bond O8-H···N4 1.96 Å; hydrogen bond O11-H···O8 1.95 Å | 0.00
- 2: H16-N1-C2-N3 23°; N4-N5-C6-C7 19°; N5-C6-C7-O8 -68°; C6-C7-O8-H21 66°; C6-C7-C9-O10 -47°; hydrogen bond N1-H···O14 2.28 Å; hydrogen bond O8-H···N4 2.04 Å; hydrogen bond O11-H···O8 1.89 Å | 1.35
- 3: H16-N1-C2-N3 -160°; N4-N5-C6-C7 15°; N5-C6-C7-O8 -68°; C6-C7-O8-H21 68°; C6-C7-C9-O10 -48°; hydrogen bond O8-H···N4 2.07 Å; hydrogen bond O11-H···O8 1.89 Å | 2.90
- 4: H16-N1-C2-N3 -23°; N4-N5-C6-C7 -100°; N5-C6-C7-O8 -178°; C6-C7-O8-H21 -104°; C6-C7-C9-O10 101°; hydrogen bond N1-H···O14 2.28 Å; hydrogen bond O8-H···O10 2.10 Å | 4.44
- 5: H16-N1-C2-N3 -21°; N4-N5-C6-C7 -93°; N5-C6-C7-O8 -55°; C6-C7-O8-H21 -48°; C6-C7-C9-O10 -77°; hydrogen bond O8-H···O14 2.05 Å | 9.18

**Nc1nnncc1/C=N/c1ncnc(COC2CCOCC2)n1**

- 1: H24-N1-C2-N3 179°; C6-C7-C8-N9 179°; C8-N9-C10-N11 22°; N13-C14-C15-O16 -100°; C14-C15-O16-C17 69°; O16 on C17 equatorial; hydrogen bond N1-H···N9 2.03 Å | 0.00
- 2: H24-N1-C2-N3 179°; C6-C7-C8-N9 179°; C8-N9-C10-N11 24°; N13-C14-C15-O16 34°; C14-C15-O16-C17 88°; O16 on C17 equatorial; hydrogen bond N1-H···N9 2.03 Å | 5.40
- 3: H24-N1-C2-N3 2°; C6-C7-C8-N9 180°; C8-N9-C10-N11 -154°; N13-C14-C15-O16 4°; C14-C15-O16-C17 -79°; hydrogen bond N1-H···N9 2.03 Å | 18.35
- 4: H24-N1-C2-N3 -2°; C6-C7-C8-N9 180°; C8-N9-C10-N11 151°; N13-C14-C15-O16 -4°; C14-C15-O16-C17 79°; hydrogen bond N1-H···N9 2.03 Å | 19.99
- 5: H24-N1-C2-N3 178°; C6-C7-C8-N9 180°; C8-N9-C10-N11 -163°; N13-C14-C15-O16 -140°; C14-C15-O16-C17 85°; hydrogen bond N1-H···N9 2.02 Å | 21.57

**Nc1nnncc1/C=N\c1ncnc(COC2CCOCC2)n1**

- 1: H24-N1-C2-N3 11°; C6-C7-C8-N9 -66°; C8-N9-C10-N11 -78°; N13-C14-C15-O16 7°; C14-C15-O16-C17 75°; O16 on C17 equatorial | 0.00
- 2: H24-N1-C2-N3 -152°; C6-C7-C8-N9 54°; C8-N9-C10-N11 -112°; N13-C14-C15-O16 -58°; C14-C15-O16-C17 162°; O16 on C17 equatorial | 7.02
- 3: H24-N1-C2-N3 -4°; C6-C7-C8-N9 150°; C8-N9-C10-N11 127°; N13-C14-C15-O16 -47°; C14-C15-O16-C17 -56°; hydrogen bond N1-H···O20 2.12 Å | 8.94
- 4: H24-N1-C2-N3 -4°; C6-C7-C8-N9 138°; C8-N9-C10-N11 122°; N13-C14-C15-O16 -113°; C14-C15-O16-C17 -90° | 16.13
- 5: H24-N1-C2-N3 140°; C6-C7-C8-N9 -89°; C8-N9-C10-N11 121°; N13-C14-C15-O16 -136°; C14-C15-O16-C17 166° | 17.16